Distorted molecules: calculated positions (bohr), relaxed positions (bohr), forces (hartree/bohr, ±0.00018) and work on the way back, half of force times distance (hartree); atoms in the order of the SMILES, hydrogens last

[SiH3]/C=C/[C@@H]1C[C@H]1c1ccc(Cl)cc1

atom x y z x0 y0 z0 Fx Fy Fz work
Si1 -1.707 7.227 5.574 -1.785 7.398 5.270 0.0075 0.0532 -0.1128 0.0214
C2 -2.279 5.161 2.734 -2.315 5.046 2.735 -0.0060 -0.0824 -0.0214 0.0048
C3 -0.219 3.815 1.502 -0.406 4.068 1.385 -0.2005 0.0041 -0.0456 0.0219
C4 -0.655 1.945 -0.909 -0.606 2.117 -0.605 -0.0156 0.0279 0.1550 0.0256
C5 -2.874 0.300 -1.111 -3.011 0.740 -1.147 -0.1208 0.1104 -0.0520 0.0335
C6 -1.025 -0.654 0.426 -0.909 -0.637 0.187 0.0698 -0.0736 -0.0642 0.0111
C7 0.232 -2.749 -1.224 0.563 -2.659 -1.066 0.0720 -0.0204 0.0541 0.0153
C8 1.076 -2.634 -3.738 1.012 -2.673 -3.667 0.0165 -0.0786 -0.0017 0.0009
C9 2.573 -4.900 -4.831 2.427 -4.575 -4.791 -0.0383 0.1153 0.0000 0.0215
C10 3.551 -6.675 -3.085 3.410 -6.498 -3.298 -0.0096 0.0163 -0.1162 0.0145
Cl11 5.008 -8.807 -4.924 5.185 -8.872 -4.687 0.0344 -0.0486 -0.0055 0.0040
C12 3.049 -6.843 -0.667 2.990 -6.539 -0.712 -0.1133 0.2056 -0.0853 0.0365
C13 1.618 -4.599 0.104 1.572 -4.619 0.382 -0.0300 -0.0753 0.1091 0.0166
H14 0.950 8.053 5.032 0.948 7.936 5.414 -0.0015 -0.0074 0.0207 0.0044
H15 -3.004 6.711 7.671 -2.664 6.436 7.739 -0.0198 -0.0227 0.0642 0.0019
H16 -3.182 9.667 4.664 -3.170 9.764 4.745 0.0132 -0.0178 0.0117 -0.0003
H17 -4.479 4.350 2.359 -4.225 4.432 2.301 0.0616 0.0278 0.0049 0.0088
H18 1.345 4.468 2.163 1.509 4.692 1.781 0.1145 0.0261 0.0245 0.0076
H19 0.749 2.184 -2.090 0.664 2.372 -2.189 0.0642 -0.0013 -0.0662 0.0004
H20 -3.540 0.182 -3.105 -3.387 0.218 -3.083 0.0149 -0.0295 0.0170 0.0008
H21 -4.422 1.328 -0.190 -4.664 1.210 -0.050 -0.0020 -0.0101 0.0024 0.0010
H22 -1.311 -0.800 2.403 -1.180 -0.901 2.197 0.0054 -0.0058 0.0109 -0.0005
H23 0.300 -1.116 -4.724 0.257 -1.187 -4.850 -0.0022 0.0182 -0.0349 0.0016
H24 3.089 -4.575 -7.056 2.771 -4.575 -6.802 -0.0098 -0.0215 0.0659 0.0099
H25 3.744 -7.960 0.410 3.764 -8.046 0.422 0.0801 -0.1389 0.1372 0.0076
H26 1.054 -5.081 2.522 1.245 -4.644 2.401 0.0154 0.0289 -0.0718 0.0121

Sum of the work: 0.2832 hartree. Energy above the relaxed shape: 0.2940 hartree

O=C(O)CCP

atom x y z x0 y0 z0 Fx Fy Fz work
O1 -1.403 1.729 2.924 -1.723 1.756 2.751 -0.0485 0.2104 0.0398 0.0072
C2 -1.031 -0.024 1.923 -0.996 -0.343 2.265 0.0644 -0.2984 0.0165 0.0515
O3 -0.529 -2.213 4.047 -0.472 -2.063 4.072 -0.0024 0.0094 -0.0003 0.0006
C4 -0.550 -1.905 -0.418 -0.616 -1.410 -0.340 -0.1983 0.2312 0.0090 0.0641
C5 -0.383 0.733 -2.159 -0.516 0.625 -2.363 0.0070 -0.1086 -0.0938 0.0150
P6 2.407 2.550 -2.572 2.361 2.613 -2.443 -0.0272 0.0669 0.0570 0.0064
H7 -0.667 -1.522 5.793 -0.825 -1.252 5.666 0.0007 -0.0044 -0.0292 0.0012
H8 -2.298 -2.878 -0.824 -2.195 -2.701 -0.666 0.0038 -0.0040 0.0010 -0.0001
H9 0.973 -2.693 -0.458 1.087 -2.568 -0.331 0.1723 -0.0933 0.0086 0.0045
H10 -2.024 1.841 -2.459 -2.118 1.900 -2.151 -0.0201 0.0068 0.0126 0.0031
H11 -0.338 -0.473 -4.050 -0.678 -0.240 -4.226 -0.0031 0.0324 0.0177 0.0027
H12 4.046 0.742 -2.237 4.136 0.615 -2.408 0.0390 -0.0438 0.0079 0.0039
H13 2.351 3.281 0.372 2.560 3.066 0.176 0.0124 -0.0045 -0.0467 0.0064

Sum of the work: 0.1665 hartree. Energy above the relaxed shape: 0.1880 hartree

C=C(/C=C/C1CCC1)c1ccc(Cl)cc1

atom x y z x0 y0 z0 Fx Fy Fz work
C1 -2.460 2.429 5.455 -2.524 2.382 5.347 -0.0352 -0.0801 -0.0125 0.0037
C2 -1.566 1.170 3.411 -1.558 1.171 3.336 0.0117 -0.0029 -0.0266 0.0010
C3 0.197 2.488 1.557 0.244 2.456 1.675 -0.0207 0.0384 0.0943 0.0045
C4 1.121 1.682 -0.549 1.038 1.628 -0.582 -0.0248 -0.0761 -0.0523 0.0039
C5 2.797 2.985 -2.230 2.814 3.022 -2.242 0.0246 0.0451 -0.0268 0.0012
C6 5.044 1.616 -3.448 5.119 1.597 -3.358 0.0529 -0.0152 0.0420 0.0040
C7 4.900 3.174 -5.812 4.761 3.115 -5.824 -0.0592 -0.0197 -0.0449 0.0050
C8 1.998 3.790 -5.014 2.005 3.592 -5.003 0.0431 -0.1635 0.0108 0.0164
C9 -2.372 -1.528 2.786 -2.320 -1.472 2.789 0.0348 0.0237 0.0156 0.0016
C10 -0.538 -3.536 2.532 -0.511 -3.371 2.491 0.0126 0.1217 0.0147 0.0099
C11 -1.257 -5.803 2.031 -1.220 -5.863 2.084 0.0013 -0.1243 -0.0182 0.0033
C12 -3.792 -6.507 1.918 -3.773 -6.461 1.950 -0.0328 0.0249 0.0151 0.0005
Cl13 -4.669 -9.661 1.443 -4.671 -9.565 1.433 0.0041 0.0134 0.0008 0.0006
C14 -5.631 -4.627 2.386 -5.609 -4.612 2.223 -0.0027 -0.0057 -0.0267 0.0021
C15 -4.878 -2.018 2.633 -4.869 -2.127 2.642 -0.0029 -0.0685 -0.0023 0.0037
H16 -3.937 1.390 6.634 -3.838 1.463 6.611 0.0261 0.0207 -0.0122 0.0022
H17 -2.020 4.277 5.764 -1.995 4.313 5.759 0.0113 0.0474 0.0117 0.0010
H18 0.814 4.381 2.391 0.923 4.269 2.353 -0.0057 -0.0235 -0.0174 0.0013
H19 0.361 -0.279 -1.301 0.345 -0.166 -1.302 0.0173 0.0377 0.0152 0.0020
H20 3.439 4.793 -1.383 3.439 4.762 -1.328 0.0013 -0.0109 0.0024 0.0002
H21 4.638 -0.449 -3.689 4.655 -0.389 -3.646 0.0022 0.0192 -0.0039 0.0005
H22 6.966 1.759 -2.346 6.909 1.738 -2.357 -0.0360 -0.0058 -0.0182 0.0012
H23 5.815 4.919 -6.008 5.861 4.854 -5.791 0.0252 0.0209 0.0107 0.0011
H24 5.111 2.178 -7.718 5.085 2.148 -7.608 -0.0031 0.0111 0.0281 0.0014
H25 1.211 5.432 -5.238 1.158 5.424 -5.389 -0.0457 0.0919 -0.0181 0.0022
H26 0.812 2.017 -5.695 0.756 2.109 -5.700 0.0158 0.0437 0.0057 0.0016
H27 1.423 -2.930 2.633 1.474 -2.897 2.607 -0.0022 -0.0075 0.0013 -0.0002
H28 0.124 -7.383 1.812 0.179 -7.334 1.881 -0.0101 0.0173 0.0004 0.0002
H29 -7.649 -5.133 2.125 -7.585 -5.111 2.098 0.0161 0.0048 0.0074 0.0005
H30 -6.261 -0.620 2.697 -6.287 -0.670 2.844 -0.0191 0.0220 0.0040 0.0000

Sum of the work: 0.0765 hartree. Energy above the relaxed shape: 0.0761 hartree

CSC[C@@H](N)Br

atom x y z x0 y0 z0 Fx Fy Fz work
C1 1.239 3.383 1.841 1.237 3.374 1.856 0.0317 -0.0159 0.0123 0.0001
S2 1.110 3.011 -1.512 1.042 2.991 -1.520 -0.0048 -0.0037 -0.0057 0.0002
C3 -1.205 0.471 -1.826 -1.224 0.455 -1.801 0.0009 0.0078 0.0099 0.0001
C4 -0.061 -2.083 -1.393 -0.082 -2.132 -1.383 -0.0095 -0.0055 0.0182 0.0003
N5 0.534 -2.510 1.198 0.582 -2.599 1.149 0.0449 -0.0429 -0.0314 0.0038
Br6 -2.649 -4.746 -2.744 -2.662 -4.661 -2.716 0.0051 0.0072 0.0026 0.0003
H7 2.199 1.719 2.745 2.112 1.742 2.735 -0.0129 0.0152 -0.0092 0.0008
H8 -0.594 3.662 2.636 -0.636 3.698 2.647 -0.0127 0.0023 0.0049 0.0003
H9 2.434 5.027 2.247 2.388 5.046 2.180 -0.0056 -0.0017 -0.0039 0.0002
H10 -1.912 0.578 -3.718 -1.956 0.576 -3.716 -0.0041 0.0026 -0.0102 0.0001
H11 -2.775 0.828 -0.516 -2.796 0.765 -0.504 0.0032 -0.0020 -0.0033 0.0000
H12 1.511 -2.446 -2.640 1.515 -2.462 -2.622 0.0037 -0.0011 0.0020 0.0000
H13 -0.932 -2.408 2.352 -0.926 -2.481 2.315 -0.0168 -0.0016 0.0094 -0.0002
H14 1.462 -4.308 1.339 1.405 -4.305 1.375 -0.0231 0.0392 0.0043 0.0008

Sum of the work: 0.0069 hartree. Energy above the relaxed shape: 0.0071 hartree

C=CO[C@@H](/C=C/SC)CCl

atom x y z x0 y0 z0 Fx Fy Fz work
C1 4.361 1.392 -0.111 4.513 1.411 -0.119 0.0973 -0.0253 0.0965 0.0068
C2 3.064 2.119 -1.934 2.918 2.181 -1.910 -0.0985 0.0801 -0.1224 0.0082
O3 0.965 0.919 -3.119 0.950 0.895 -2.939 0.0265 -0.0027 0.0250 0.0021
C4 0.603 -1.675 -2.314 0.688 -1.687 -2.287 0.0245 0.0117 -0.0275 0.0006
C5 -0.687 -1.960 0.125 -0.594 -2.072 0.219 0.0308 -0.1220 -0.0070 0.0079
C6 -1.812 -0.355 1.492 -1.763 -0.222 1.471 -0.0266 0.1288 0.0054 0.0079
S7 -3.451 -0.680 4.225 -3.504 -0.721 4.227 -0.0121 -0.0283 0.0243 0.0009
C8 -3.128 2.281 5.801 -3.209 2.356 5.653 -0.0860 0.0163 -0.0738 0.0096
C9 -0.800 -2.946 -4.478 -0.897 -2.881 -4.354 -0.0573 -0.0063 0.0479 0.0055
Cl10 0.879 -3.079 -7.190 0.766 -3.024 -7.276 0.0177 -0.0029 -0.0293 0.0002
H11 4.355 -0.438 0.825 4.378 -0.403 0.802 -0.0067 0.0053 -0.0037 0.0001
H12 5.928 2.682 0.513 6.004 2.675 0.448 -0.0195 -0.0152 -0.0062 -0.0005
H13 3.233 4.192 -2.832 3.059 4.031 -2.762 -0.0025 -0.0541 0.0213 0.0053
H14 2.488 -2.580 -2.266 2.556 -2.576 -2.274 -0.0055 0.0035 0.0053 -0.0002
H15 -0.642 -4.044 0.927 -0.581 -3.981 0.960 0.0013 0.0396 -0.0194 0.0010
H16 -1.836 1.710 0.715 -1.735 1.693 0.746 0.0009 -0.0345 0.0144 0.0006
H17 -1.385 2.829 6.171 -1.261 2.742 6.177 0.0815 0.0154 0.0282 0.0045
H18 -4.464 2.296 7.305 -4.377 2.337 7.342 -0.0026 -0.0021 0.0157 0.0001
H19 -3.858 3.767 4.380 -3.905 3.809 4.376 0.0079 -0.0190 0.0217 -0.0006
H20 -2.582 -1.806 -4.703 -2.593 -1.763 -4.653 0.0166 -0.0117 -0.0052 -0.0005
H21 -1.449 -4.896 -3.831 -1.409 -4.801 -3.846 0.0122 0.0235 -0.0112 0.0014

Sum of the work: 0.0608 hartree. Energy above the relaxed shape: 0.0623 hartree